# Calculated conformers of CC[C@@]1(C)C[C@H]2CCCO[C@@H]2NCC[C@@H]1S (gas phase, atoms numbered as in the SMILES, hydrogens last, machine-learned potential, ±0.1 kcal/mol)

conformer	shape	energy above the lowest (kcal/mol)
1	C1-C2-C3-C4 60°; C14-C15-S16-H41 -44°; C5 on C6 equatorial; N12 on C11 equatorial	0.00
2	C1-C2-C3-C4 -61°; C14-C15-S16-H41 -43°; C5 on C6 equatorial; N12 on C11 equatorial	0.60
3	C1-C2-C3-C4 -60°; C14-C15-S16-H41 139°; C5 on C6 equatorial; N12 on C11 equatorial	1.54
4	C1-C2-C3-C4 50°; C14-C15-S16-H41 155°; C5 on C6 equatorial; N12 on C11 equatorial	1.68
5	C1-C2-C3-C4 -178°; C14-C15-S16-H41 163°; C5 on C6 equatorial; N12 on C11 equatorial	2.21